## Bond lengths and angles (computed, isolated molecules, atoms numbered as in the SMILES, hydrogens last)

### C/C=C/c1ccc(C#N)cc1

bond: length (Å)
C1-C2: 1.493
C2=C3: 1.337
C3-C4: 1.467
C4:C5: 1.398
C5:C6: 1.387
C6:C7: 1.394
C7-C8: 1.433
C8#N9: 1.158
C7:C10: 1.398
C10:C11: 1.383
C11:C4: 1.401

angle: value (degrees)
C1-C2-C3: 124.0
C2-C3-C4: 126.2
C3-C4-C5: 118.9
C3-C4-C11: 122.9
C5-C4-C11: 118.2
C4-C5-C6: 121.4
C5-C6-C7: 119.6
C6-C7-C8: 120.1
C6-C7-C10: 119.8
C8-C7-C10: 120.0
C7-C8-N9: 180.0
C7-C10-C11: 120.0
C10-C11-C4: 121.0

### CC(=O)Nc1ccncc1C(C)(C)C

bond: length (Å)
C1-C2: 1.511
C2=O3: 1.213
C2-N4: 1.377
N4-C5: 1.400
C5:C6: 1.394
C6:C7: 1.385
C7:N8: 1.330
N8:C9: 1.336
C9:C10: 1.396
C10-C11: 1.533
C11-C12: 1.538
C11-C13: 1.538
C11-C14: 1.532
C10:C5: 1.414

angle: value (degrees)
C1-C2-O3: 121.9
C1-C2-N4: 113.4
O3-C2-N4: 124.7
C2-N4-C5: 129.4
N4-C5-C6: 120.9
N4-C5-C10: 120.1
C6-C5-C10: 119.0
C5-C6-C7: 118.9
C6-C7-N8: 124.0
C7-N8-C9: 116.1
N8-C9-C10: 126.3
C9-C10-C11: 120.2
C9-C10-C5: 115.6
C11-C10-C5: 124.2

### CN(C)C[Si](C)(C)COc1nc(F)no1

bond: length (Å)
C1-N2: 1.454
N2-C3: 1.452
N2-C4: 1.466
C4-Si5: 1.879
Si5-C6: 1.863
Si5-C7: 1.865
Si5-C8: 1.891
C8-O9: 1.459
O9-C10: 1.303
C10:N11: 1.302
N11:C12: 1.357
C12-F13: 1.303
C12:N14: 1.297
N14:O15: 1.419
O15:C10: 1.330

angle: value (degrees)
C1-N2-C3: 109.4
C1-N2-C4: 111.0
C3-N2-C4: 110.6
N2-C4-Si5: 112.7
C4-Si5-C6: 109.2
C4-Si5-C7: 115.6
C4-Si5-C8: 105.2
C6-Si5-C7: 111.0
C6-Si5-C8: 109.6
C7-Si5-C8: 105.9
Si5-C8-O9: 107.7
C8-O9-C10: 115.1
O9-C10-N11: 129.4
O9-C10-O15: 115.3

### O=C(/C=C(/O)[SiH3])CCCO

bond: length (Å)
O1=C2: 1.241
C2-C3: 1.447
C3=C4: 1.350
C4-O5: 1.345
C4-Si6: 1.900
C2-C7: 1.499
C7-C8: 1.538
C8-C9: 1.525
C9-O10: 1.414

angle: value (degrees)
O1-C2-C3: 120.0
O1-C2-C7: 119.8
C3-C2-C7: 120.2
C2-C3-C4: 115.3
C3-C4-O5: 120.0
C3-C4-Si6: 121.5
O5-C4-Si6: 118.5
C2-C7-C8: 110.7
C7-C8-C9: 112.8
C8-C9-O10: 112.6